Vibrations of CN[C@H]1CCC[C@@](Cl)(C(F)(F)F)c2nc(S(N)(=O)=O)oc2C1, C11H15ClF3N3O3S (computed, gas phase, harmonic)

Vibrational wavenumbers, cm⁻¹: 24, 34, 41, 64, 70, 92, 107, 122, 131, 157, 179, 199, 208, 224, 251, 257, 270, 272, 295, 306, 322, 356, 363, 377, 397, 411, 432, 452, 476, 485, 510, 540, 554, 565, 586, 620, 674, 698, 721, 745, 756, 770, 814, 835, 861, 898, 911, 934, 969, 994, 1013, 1022, 1063, 1082, 1098, 1112, 1121, 1132, 1147, 1180, 1191, 1198, 1204, 1213, 1224, 1247, 1256, 1272, 1299, 1300, 1313, 1326, 1353, 1368, 1385, 1398, 1401, 1418, 1444, 1462, 1478, 1495, 1500, 1503, 1513, 1516, 1532, 1575, 1601, 1655, 2919, 2976, 3030, 3052, 3061, 3077, 3088, 3096, 3098, 3117, 3128, 3136, 3524, 3539, 3652
Zero-point energy: 175.0 kcal/mol
Entropy at 298.15 K (vibrations below 60 cm^-1 counted as 60): 630.2 J/(mol K)
Rotational constants (GHz): 0.257, 0.205, 0.136